Reaction thermochemistry, computed (gas phase, 298.15 K, machine-learned potential, ±0.6 kcal/mol)

reaction: type, reaction enthalpy (kcal/mol), ΔG (kcal/mol), log10 K
CC(O)(C#N)CC(=O)O + CO ⇌ COC(=O)CC(C)(O)C#N + O: esterification with methanol, -5.6, -4.3, 3.2
CC(O)(C#N)CC(=O)O + ClCl ⇌ CC(O)(C#N)C(Cl)C(=O)O + Cl: chlorination of a saturated carbon, -22.7, -22.0, 16.2
CC(O)(C#N)CC(=O)O + C ⇌ CC#N + CC(O)CC(=O)O: exchange of groups with methane, 0.0, -1.7, 1.2
CC(O)(C#N)CC(=O)O + O ⇌ CC(O)(CC(=O)O)C(N)=O: addition of water to the C≡N bond, -24.0, -12.5, 9.1
O=c1cc(O)cc[nH]1 + ClCl ⇌ O=c1[nH]ccc(O)c1Cl + Cl: chlorination of the aromatic ring, -29.0, -28.3, 20.8
O=c1cc(O)cc[nH]1 + O[N+](=O)[O-] ⇌ O=c1cc(O)c([N+](=O)[O-])c[nH]1 + O: nitration of the aromatic ring with nitric acid, -30.3, -28.5, 20.9
O=c1cc(O)cc[nH]1 + ClCl ⇌ O=c1cc(O)c(Cl)c[nH]1 + Cl: chlorination of the aromatic ring, -26.0, -25.5, 18.7
O=c1cc(O)cc[nH]1 + O[N+](=O)[O-] ⇌ O=c1[nH]ccc(O)c1[N+](=O)[O-] + O: nitration of the aromatic ring with nitric acid, -28.7, -26.9, 19.7
CC(=O)Nc1cnno1 + O[N+](=O)[O-] ⇌ CC(=O)Nc1onnc1[N+](=O)[O-] + O: nitration of the aromatic ring with nitric acid, -22.7, -21.3, 15.6
CC(=O)Nc1cnno1 + C ⇌ CC + O=CNc1cnno1: exchange of groups with methane, 9.6, 9.5, -7.0
CC(=O)Nc1cnno1 + ClCl ⇌ CC(=O)Nc1onnc1Cl + Cl: chlorination of the aromatic ring, -21.5, -20.7, 15.1
CC(=O)Nc1cnno1 + ClCl ⇌ O=C(CCl)Nc1cnno1 + Cl: chlorination of a saturated carbon, -25.6, -24.6, 18.0
COCCC(C)CO + ClCl ⇌ COC(Cl)CC(C)CO + Cl: chlorination of a saturated carbon, -32.9, -32.9, 24.1
COCCC(C)CO ⇌ C=C(C)CCOC + O: loss of water, 8.8, -3.2, 2.4
COCCC(C)CO ⇌ COCCC(C)C=O + [H][H]: loss of hydrogen from the alcohol, 18.1, 8.6, -6.3
COCCC(C)CO + C ⇌ CCC(C)CO + COC: exchange of groups with methane, 8.1, 5.6, -4.1
CS(=O)CC(O)CCO ⇌ CS(=O)C=CCCO + O: loss of water, 15.3, 3.0, -2.2
CS(=O)CC(O)CCO + C ⇌ CCCO + CS(=O)CCO: exchange of groups with methane, 9.5, 6.5, -4.8
CS(=O)CC(O)CCO ⇌ CS(=O)CC(O)CC=O + [H][H]: loss of hydrogen from the alcohol, 18.1, 9.3, -6.8
CS(=O)CC(O)CCO + C ⇌ CC(O)CCO + CS(C)=O: exchange of groups with methane, 6.3, 3.5, -2.5
CB(C)CCl + O ⇌ CB(C)CO + Cl: exchange of chlorine for hydroxyl, 8.2, 8.7, -6.4
CB(C)CCl + ClCl ⇌ CB(CCl)CCl + Cl: chlorination of a saturated carbon, -26.4, -25.4, 18.7
CB(C)CCl + ClCl ⇌ CB(C)C(Cl)Cl + Cl: chlorination of a saturated carbon, -26.0, -25.6, 18.8
CON=CC=CC(C)C + [H][H] ⇌ CON=CCCC(C)C: hydrogenation of the C=C bond, -24.5, -15.5, 11.4
CON=CC=CC(C)C + [H][H] ⇌ CONCC=CC(C)C: hydrogenation of the C=N bond, -9.6, -1.3, 1.0
CON=CC=CC(C)C + Br ⇌ CON=CC(Br)CC(C)C: addition of hydrogen bromide to the C=C bond, -12.5, -1.5, 1.1
CON=CC=CC(C)C + C=CC=C ⇌ CON=CC1CC=CCC1C(C)C: Diels-Alder reaction with 1,3-butadiene, -34.3, -19.1, 14.0
COCc1csc(C)c1 + ClCl ⇌ COCc1csc(C)c1Cl + Cl: chlorination of the aromatic ring, -29.1, -29.1, 21.3
COCc1csc(C)c1 + C ⇌ COC + Cc1csc(C)c1: exchange of groups with methane, 4.6, 2.8, -2.1
COCc1csc(C)c1 + O[N+](=O)[O-] ⇌ COCc1csc(C)c1[N+](=O)[O-] + O: nitration of the aromatic ring with nitric acid, -29.7, -27.4, 20.1
COCc1csc(C)c1 + O[N+](=O)[O-] ⇌ COCc1cc(C)sc1[N+](=O)[O-] + O: nitration of the aromatic ring with nitric acid, -28.0, -26.5, 19.4
CON1CCOC(N)C1 + ClCl ⇌ CON1CC(N)OC(Cl)C1 + Cl: chlorination of a saturated carbon, -30.7, -29.9, 21.9
CON1CCOC(N)C1 + ClCl ⇌ CON1CCOC(N)C1Cl + Cl: chlorination of a saturated carbon, -31.8, -30.9, 22.7
CCc1cnccc1N + ClCl ⇌ CCc1cnc(Cl)cc1N + Cl: chlorination of the aromatic ring, -31.3, -30.8, 22.6
CCc1cnccc1N + ClCl ⇌ CC(Cl)c1cnccc1N + Cl: chlorination of a saturated carbon, -30.9, -29.9, 21.9
CCc1cnccc1N + O[N+](=O)[O-] ⇌ CCc1cnc([N+](=O)[O-])cc1N + O: nitration of the aromatic ring with nitric acid, -30.1, -28.8, 21.1
CCc1cnccc1N + ClCl ⇌ CCc1c(N)ccnc1Cl + Cl: chlorination of the aromatic ring, -31.2, -30.6, 22.5
Cc1ccc(CN)nc1 + O[N+](=O)[O-] ⇌ Cc1cnc(CN)cc1[N+](=O)[O-] + O: nitration of the aromatic ring with nitric acid, -27.3, -25.2, 18.5
Cc1ccc(CN)nc1 + ClCl ⇌ NCc1ccc(CCl)cn1 + Cl: chlorination of a saturated carbon, -26.7, -25.8, 18.9
Cc1ccc(CN)nc1 + ClCl ⇌ Cc1ccc(CN)nc1Cl + Cl: chlorination of the aromatic ring, -31.9, -30.7, 22.5
Cc1ccc(CN)nc1 + ClCl ⇌ Cc1ccc(C(N)Cl)nc1 + Cl: chlorination of a saturated carbon, -35.0, -34.2, 25.1